One bond to hydrogen stretched or pressed: calculated positions (Å) and forces (kcal/mol/Å, ±0.2); atoms in the order of the SMILES, hydrogens last

| molecule | bond | relaxed length (Å) | length (Å) | force on H, away from its neighbour (kcal/mol/Å) | energy above the relaxed shape (kcal/mol) |
| --- | --- | --- | --- | --- | --- |
| COCOC(=O)CC(F)(F)F | C1–H13 | 1.084 | 1.194 | -63.3 | 3.9 |
| OB(O)/C=C/C(F)(F)F | O1–H10 | 0.958 | 1.149 | -123.1 | 14.7 |
| CSCOCC1CCC1 | C3–H13 | 1.088 | 1.414 | -101.0 | 22.5 |
| C[S@@](=O)c1ccc(Br)s1 | C1–H10 | 1.089 | 0.958 | 148.7 | 8.6 |
| N=C(O)CCN | O3–H8 | 0.980 | 1.079 | -61.4 | 3.5 |
| COCCC(=O)c1ccco1 | C1–H12 | 1.094 | 0.963 | 144.2 | 8.3 |

# COCOC(=O)CC(F)(F)F

C1: at (1.326, -2.168, -0.600); force (53.8, -5.2, -17.4)
O2: at (0.692, -1.386, -1.603); force (3.1, -0.8, 0.4)
C3: at (-0.654, -1.223, -1.387); force (-0.6, -0.7, 1.0)
O4: at (-0.907, -0.414, -0.222); force (0.1, 0.1, -0.2)
C5: at (-0.845, 0.918, -0.418); force (-0.1, -0.2, 1.4)
O6: at (-0.724, 1.456, -1.481); force (0.1, 0.4, -1.1)
C7: at (-0.966, 1.653, 0.898); force (0.3, -0.4, 0.4)
C8: at (0.373, 1.811, 1.579); force (0.0, -0.3, -0.4)
F9: at (1.236, 2.495, 0.828); force (-0.1, -0.2, 0.1)
F10: at (0.936, 0.631, 1.861); force (-0.2, 0.4, 0.0)
F11: at (0.230, 2.471, 2.733); force (0.1, 0.0, 0.0)
H12: at (0.846, -3.146, -0.517); force (1.7, -0.6, -0.9)
H13: at (2.461, -2.308, -0.942); force (-60.1, 7.2, 18.4)
H14: at (1.295, -1.666, 0.367); force (2.1, -0.1, -1.0)
H15: at (-1.072, -0.735, -2.260); force (0.0, 0.1, -0.2)
H16: at (-1.152, -2.166, -1.158); force (0.0, 0.1, -0.1)
H17: at (-1.356, 2.648, 0.708); force (-0.1, 0.1, 0.0)
H18: at (-1.616, 1.113, 1.581); force (0.0, 0.1, -0.3)

# OB(O)/C=C/C(F)(F)F

O1: at (1.744, 2.128, 0.361); force (85.6, 38.8, 69.8)
B2: at (1.170, 0.920, 0.628); force (5.2, 0.1, 6.6)
O3: at (1.513, 0.105, 1.667); force (-1.5, -2.0, 0.0)
C4: at (0.033, 0.444, -0.328); force (0.4, 1.4, -0.7)
C5: at (-0.600, -0.714, -0.137); force (-0.3, -0.3, 0.2)
C6: at (-1.698, -1.214, -1.017); force (0.6, 0.1, -0.1)
F7: at (-1.982, -0.388, -2.024); force (0.0, 0.2, -0.1)
F8: at (-1.379, -2.401, -1.552); force (-0.1, -0.1, -0.1)
F9: at (-2.828, -1.397, -0.318); force (-0.1, 0.0, 0.1)
H10: at (2.577, 2.453, 1.083); force (-89.7, -38.6, -75.1)
H11: at (2.205, 0.433, 2.240); force (0.1, 0.5, -0.5)
H12: at (-0.260, 1.061, -1.168); force (-0.3, 0.1, -0.4)
H13: at (-0.354, -1.374, 0.684); force (0.1, -0.2, 0.2)

# CSCOCC1CCC1

C1: at (-0.154, -2.693, -2.002); force (-1.7, 1.6, -0.7)
S2: at (1.035, -1.517, -2.670); force (2.4, -2.6, 7.0)
C3: at (1.834, -1.053, -1.116); force (20.9, -70.1, 37.7)
O4: at (1.002, -0.404, -0.198); force (5.0, -10.7, -1.0)
C5: at (0.687, 0.930, -0.569); force (1.7, 1.6, -2.0)
C6: at (-0.272, 1.503, 0.440); force (-0.2, 0.3, 0.8)
C7: at (-1.574, 0.734, 0.760); force (-0.6, 0.1, -0.3)
C8: at (-1.410, 1.166, 2.234); force (-0.2, 0.0, -0.2)
C9: at (0.083, 1.438, 1.942); force (0.0, 0.1, 0.4)
H10: at (-0.820, -2.199, -1.297); force (0.7, -0.3, -0.3)
H11: at (0.358, -3.519, -1.513); force (1.4, 0.1, 0.2)
H12: at (-0.735, -3.075, -2.837); force (-0.4, -0.1, -0.4)
H13: at (2.295, -2.227, -0.477); force (-32.1, 84.9, -44.3)
H14: at (2.689, -0.432, -1.396); force (2.6, -4.2, 3.3)
H15: at (1.612, 1.520, -0.600); force (-0.3, 0.1, -0.1)
H16: at (0.244, 0.937, -1.570); force (-0.3, 0.1, 0.0)
H17: at (-0.503, 2.531, 0.151); force (0.2, -0.4, -0.1)
H18: at (-1.418, -0.337, 0.645); force (0.1, -0.2, 0.1)
H19: at (-2.481, 1.029, 0.235); force (0.4, -0.1, 0.2)
H20: at (-1.649, 0.436, 3.004); force (0.0, 0.1, 0.0)
H21: at (-1.950, 2.089, 2.439); force (0.1, 0.0, -0.1)
H22: at (0.543, 2.314, 2.394); force (0.0, -0.1, -0.1)
H23: at (0.690, 0.559, 2.149); force (0.2, -0.2, 0.0)

# C[S@@](=O)c1ccc(Br)s1

C1: at (2.102, -1.329, -0.264); force (23.5, -4.7, 140.2)
S2: at (0.574, -1.778, 0.572); force (1.0, 0.7, 2.0)
O3: at (0.808, -1.580, 2.018); force (-0.7, -0.5, 0.1)
C4: at (-0.364, -0.360, 0.048); force (0.6, -0.6, -0.3)
C5: at (-0.815, 0.597, 0.908); force (0.0, 0.5, 0.5)
C6: at (-1.597, 1.590, 0.253); force (-0.1, 0.0, -0.1)
C7: at (-1.717, 1.339, -1.081); force (0.1, 0.0, -0.4)
Br8: at (-2.636, 2.361, -2.342); force (0.1, -0.2, 0.2)
S9: at (-0.898, -0.094, -1.567); force (-0.3, 0.1, -0.2)
H10: at (1.947, -1.299, -1.209); force (-24.2, 4.8, -146.6)
H11: at (2.828, -2.103, -0.023); force (0.0, 0.4, 2.2)
H12: at (2.424, -0.363, 0.114); force (0.3, -0.4, 2.2)
H13: at (-0.587, 0.569, 1.963); force (-0.1, -0.1, 0.1)
H14: at (-2.047, 2.442, 0.738); force (0.0, 0.1, 0.1)

# N=C(O)CCN

N1: at (-0.892, 1.151, 2.152); force (-2.0, 1.5, 0.9)
C2: at (-0.178, 0.606, 1.259); force (5.9, -4.3, -2.1)
O3: at (0.929, -0.120, 1.536); force (20.0, -25.3, -52.4)
C4: at (-0.522, 0.763, -0.200); force (-0.2, -0.2, 1.0)
C5: at (-0.419, -0.534, -0.995); force (-2.9, 1.4, 0.5)
N6: at (0.985, -0.968, -1.055); force (1.6, 0.6, 1.8)
H7: at (-0.494, 0.956, 3.069); force (0.1, -0.2, 0.0)
H8: at (1.276, -0.568, 0.618); force (-24.3, 26.9, 49.9)
H9: at (0.158, 1.499, -0.637); force (0.2, 0.4, -0.2)
H10: at (-1.527, 1.171, -0.256); force (-0.3, -0.1, -0.5)
H11: at (-0.858, -0.389, -1.985); force (0.9, -0.5, 0.3)
H12: at (-0.987, -1.318, -0.495); force (0.3, 0.1, 0.1)
H13: at (1.506, -0.378, -1.691); force (0.3, 0.1, 0.3)
H14: at (1.058, -1.914, -1.404); force (0.4, -0.5, 0.6)

# COCCC(=O)c1ccco1

C1: at (1.907, 3.312, 1.699); force (-89.3, -18.1, 101.3)
O2: at (1.420, 1.992, 1.654); force (-2.5, -4.6, 1.3)
C3: at (0.775, 1.728, 0.428); force (1.2, 0.3, 0.1)
C4: at (0.304, 0.294, 0.459); force (-0.1, 0.3, -0.2)
C5: at (-0.401, -0.091, -0.815); force (-0.3, 0.3, -0.9)
O6: at (-0.554, 0.681, -1.743); force (0.1, -0.4, 0.6)
C7: at (-0.916, -1.462, -0.916); force (0.5, 0.0, 0.6)
C8: at (-1.580, -2.103, -1.917); force (-0.4, -0.3, -0.5)
C9: at (-1.824, -3.426, -1.450); force (0.4, 0.5, 0.3)
C10: at (-1.288, -3.487, -0.202); force (-0.1, 0.1, -0.1)
O11: at (-0.730, -2.304, 0.143); force (-0.2, 0.1, -0.4)
H12: at (2.542, 3.471, 0.993); force (95.1, 22.7, -106.0)
H13: at (2.399, 3.447, 2.658); force (-2.2, -0.1, 1.4)
H14: at (1.094, 4.038, 1.605); force (-1.6, -0.3, 2.4)
H15: at (1.463, 1.888, -0.409); force (-0.5, -0.3, -0.3)
H16: at (-0.072, 2.407, 0.285); force (-0.3, 0.2, 0.0)
H17: at (-0.370, 0.131, 1.302); force (0.0, 0.1, 0.1)
H18: at (1.147, -0.381, 0.615); force (0.2, -0.2, 0.1)
H19: at (-1.851, -1.665, -2.861); force (0.0, -0.1, 0.1)
H20: at (-2.327, -4.224, -1.965); force (0.0, -0.1, -0.1)
H21: at (-1.227, -4.267, 0.534); force (0.0, -0.2, 0.1)